Reaction energies, calculated (isolated molecules, 298.15 K, machine-learned potential, ±3 kJ/mol):

reaction: type; reaction enthalpy (kJ/mol)
- CSC(N)C(=O)OCC(C)(C)C + ClCl → CC(C)(C)COC(=O)C(N)SCCl + Cl: chlorination of a saturated carbon; -110
- CSC(N)C(=O)OCC(C)(C)C + C → CC(C)(C)C + COC(=O)C(N)SC: exchange of groups with methane; 24
- CSC(N)C(=O)OCC(C)(C)C + OO → CS(=O)C(N)C(=O)OCC(C)(C)C + O: oxidation of the sulfur atom with hydrogen peroxide; -219
- CSC(N)C(=O)OCC(C)(C)C + O → CC(C)(C)CO + CSC(N)C(=O)O: hydrolysis of the C(=O)-O bond; 24
- CSC(N)C(=O)OCC(C)(C)C + ClCl → CSC(N)(Cl)C(=O)OCC(C)(C)C + Cl: chlorination of a saturated carbon; -122
- CSC(N)C(=O)OCC(C)(C)C + C → CC(=O)OCC(C)(C)C + CSCN: exchange of groups with methane; 17
- CSC(N)C(=O)OCC(C)C + OO → CC(C)COC(=O)C(N)S(C)=O + O: oxidation of the sulfur atom with hydrogen peroxide; -216
- CSC(N)C(=O)OCC(C)C + O → CC(C)CO + CSC(N)C(=O)O: hydrolysis of the C(=O)-O bond; 26
- CSC(N)C(=O)OCC(C)C + ClCl → CSC(N)C(=O)OCC(C)(C)Cl + Cl: chlorination of a saturated carbon; -131
- CSC(N)C(=O)OCC(C)C + C → CC(C)COC=O + CSC(C)N: exchange of groups with methane; 36
- CSC(N)C(=O)OCC(C)C + ClCl → CC(C)COC(=O)C(N)SCCl + Cl: chlorination of a saturated carbon; -110